Electron affinities of radicals, calculated (gas phase, 298.15 K, machine-learned potential, ±0.02 eV)

| radical | anion | electron affinity (eV) |
| --- | --- | --- |
| CP(C)C1C[C](C=O)S1 | CP(C)C1C[C-](C=O)S1 | 1.676 |
| CP(C)C1CC1(C)[S] | CP(C)C1CC1(C)[S-] | 2.158 |
| CP(C)C1CCC([O])C1 | CP(C)C1CCC([O-])C1 | 2.140 |
| CP(C)C1CCC[N]1 | CP(C)C1CCC[N-]1 | 0.962 |